## Heats of reaction, calculated (isolated molecules, 298.15 K, machine-learned potential, ±2 kJ/mol)

reaction,heat of reaction (kJ/mol),ΔG (kJ/mol)
CN(C)C1(Cl)CCCCN1 + Cl → CN(C)C1CCCCN1 + ClCl,157.2,153.3
N + O=C(O)C1NCCO1 → NC(=O)C1NCCO1 + O,-14.5,-14.3
Clc1nc2c(o1)NCO2 + Cl → c1nc2c(o1)NCO2 + ClCl,104.8,103.6
CCC(C)(N)C#N → N#CC1(N)CCC1 + [H][H],148.3,117.3
N#CCCc1cccs1 → N#CC=Cc1cccs1 + [H][H],103.1,66.5
C#CN1CCN(O)CC1Cl + Cl → C#CN1CCN(O)CC1 + ClCl,131.3,128.7
C#CCC(C)=O + CCCO → CC(=O)CC#CCCO + C,-37.6,-28.2
CC1OCC(F)C1Cl + Cl → CC1CC(F)CO1 + ClCl,118.9,115.1
CCC1CC=CCC1(O)CC=O → CCC=C(O)CC=O + C=CC=C,153.0,86.4
COC1CCC1C(C)O → COC1CCC1C(C)=O + [H][H],59.4,20.7
CC(Br)c1nc[nH]n1 → C=Cc1nc[nH]n1 + Br,63.8,20.2
CN(C)CC(O)N(C)C → CN(C)C=CN(C)C + O,44.4,-1.2